Calculated conformers (gas phase, atoms numbered as in the SMILES, hydrogens last, ±0.4 kJ/mol):

CS(=O)(=O)C/C=C/CCO

conformer	shape	relative energy (kJ/mol)
1	C1-S2-C5-C6 -64°; S2-C5-C6-C7 -87°; C6-C7-C8-C9 -100°; C7-C8-C9-O10 58°; C8-C9-O10-H22 -75°; hydrogen bond O10-H···O3 2.08 Å	0.0
2	C1-S2-C5-C6 171°; S2-C5-C6-C7 -98°; C6-C7-C8-C9 -103°; C7-C8-C9-O10 62°; C8-C9-O10-H22 -68°; hydrogen bond O10-H···O3 2.23 Å	5.2
3	C1-S2-C5-C6 64°; S2-C5-C6-C7 -110°; C6-C7-C8-C9 -112°; C7-C8-C9-O10 57°; C8-C9-O10-H22 62°	6.3
4	C1-S2-C5-C6 60°; S2-C5-C6-C7 -113°; C6-C7-C8-C9 -119°; C7-C8-C9-O10 59°; C8-C9-O10-H22 172°	7.6
5	C1-S2-C5-C6 63°; S2-C5-C6-C7 -118°; C6-C7-C8-C9 119°; C7-C8-C9-O10 62°; C8-C9-O10-H22 -178°	9.9

CS(=O)(=O)C/C=C\CCO

conformer	shape	relative energy (kJ/mol)
1	C1-S2-C5-C6 65°; S2-C5-C6-C7 114°; C6-C7-C8-C9 -89°; C7-C8-C9-O10 76°; C8-C9-O10-H22 -79°; hydrogen bond O10-H···O4 1.94 Å	0.0
2	C1-S2-C5-C6 176°; S2-C5-C6-C7 90°; C6-C7-C8-C9 -125°; C7-C8-C9-O10 52°; C8-C9-O10-H22 40°; hydrogen bond O10-H···O3 1.98 Å	1.1
3	C1-S2-C5-C6 64°; S2-C5-C6-C7 -134°; C6-C7-C8-C9 107°; C7-C8-C9-O10 -61°; C8-C9-O10-H22 63°	5.7
4	C1-S2-C5-C6 53°; S2-C5-C6-C7 83°; C6-C7-C8-C9 -115°; C7-C8-C9-O10 176°; C8-C9-O10-H22 -74°	6.3
5	C1-S2-C5-C6 65°; S2-C5-C6-C7 -115°; C6-C7-C8-C9 -92°; C7-C8-C9-O10 69°; C8-C9-O10-H22 -173°	8.5

C[P@](CCN)c1ncnc2cnccc12

conformer	shape	relative energy (kJ/mol)
1	C1-P2-C3-C4 -173°; P2-C3-C4-N5 -56°; C3-C4-N5-H23 -59°; C1-P2-C6-N7 7°	0.0
2	C1-P2-C3-C4 -60°; P2-C3-C4-N5 -79°; C3-C4-N5-H23 -70°; C1-P2-C6-N7 1°	1.9
3	C1-P2-C3-C4 -171°; P2-C3-C4-N5 -176°; C3-C4-N5-H23 178°; C1-P2-C6-N7 58°	3.2
4	C1-P2-C3-C4 -171°; P2-C3-C4-N5 -177°; C3-C4-N5-H23 59°; C1-P2-C6-N7 66°	3.5
5	C1-P2-C3-C4 -176°; P2-C3-C4-N5 -64°; C3-C4-N5-H23 -61°; C1-P2-C6-N7 70°	4.3

CC(C)(C)[C@]12CCCC[C@H]1CCC[C@@H]2[Si](C)(C)C

conformer	shape	relative energy (kJ/mol)
1	C1-C2-C5-C6 -169°; C13-C14-Si15-C16 64°	0.0
2	C1-C2-C5-C6 -77°; C13-C14-Si15-C16 -44°	4.9
3	C1-C2-C5-C6 -40°; C13-C14-Si15-C16 54°	6.1
4	C1-C2-C5-C6 -79°; C13-C14-Si15-C16 147°; C2 on C5 axial; C14 on C5 equatorial; C11 on C10 axial; C2 on C5 equatorial; C6 on C5 axial; C9 on C10 equatorial; Si15 on C14 axial	19.9